**Enthalpies of isomers (computed, isolated molecules, 298.15 K)**

C13H14O2 (±3 kJ/mol)

{"isomer": "O=C(O)C/C=C/c1cccc(C2CC2)c1", "delta_h_relative_to_the_lowest_isomer_listed_kj_per_mol": 0}
{"isomer": "C=CC/C=C/c1cccc(OC(C)=O)c1", "delta_h_relative_to_the_lowest_isomer_listed_kj_per_mol": 18}
{"isomer": "O=CC/C=C/C(=O)CCc1ccccc1", "delta_h_relative_to_the_lowest_isomer_listed_kj_per_mol": 19}
{"isomer": "CC(=O)CC=C=CCOc1ccccc1", "delta_h_relative_to_the_lowest_isomer_listed_kj_per_mol": 140}
{"isomer": "C(=C(/Oc1ccccc1)C1CC1)/[C@@H]1CO1", "delta_h_relative_to_the_lowest_isomer_listed_kj_per_mol": 228}

C15H13ClO (±1.1 kJ/mol)

{"isomer": "C/C(=C/c1ccc(Cl)cc1)Oc1ccccc1", "delta_h_relative_to_the_lowest_isomer_listed_kj_per_mol": 0}
{"isomer": "C/C(=C\\c1ccc(Cl)cc1)Oc1ccccc1", "delta_h_relative_to_the_lowest_isomer_listed_kj_per_mol": 4}

C11H16OSSi (±1 kJ/mol)

{"isomer": "C[Si](C)(C)/C=C/C(=O)Cc1cccs1", "delta_h_relative_to_the_lowest_isomer_listed_kj_per_mol": 0}
{"isomer": "C[Si](C)(C)/C=C\\C(=O)Cc1cccs1", "delta_h_relative_to_the_lowest_isomer_listed_kj_per_mol": 3}